Reaction thermochemistry, calculated (isolated molecules, 298.15 K, machine-learned potential, ±0.02 eV)

reaction: ΔH (eV) | Gibbs energy of reaction (eV) | log10 K
2-vinylthiophene, C=Cc1cccs1 + water, O -> 2-(2-hydroxyethyl)thiophene, OCCc1cccs1: -0.294 | 0.190 | -3.2
O=[N+]([O-])c1ccsc1CCO + water, O -> 2-(2-hydroxyethyl)thiophene, OCCc1cccs1 + nitric acid, O[N+](=O)[O-]: 1.248 | 1.159 | -19.6
diazomethane, C=[N+]=[N-] + ethane, CC -> CC=[N+]=[N-] + methane, C: -0.108 | -0.134 | 2.3
ethanol, CCO + nitrogen, N#N -> CC=[N+]=[N-] + water, O: 2.503 | 2.441 | -41.3
OCCCF + hydrogen chloride, Cl -> FCCCCl + water, O: -0.263 | -0.279 | 4.7
FCC(Cl)CCl + hydrogen chloride, Cl -> FCCCCl + chlorine, ClCl: 1.214 | 1.186 | -20.0
CC(O)(O)CC(=O)CO -> CC(=O)CC(=O)CO + water, O: 0.391 | -0.131 | 2.2
CC(=O)C(Cl)C(=O)CO + hydrogen chloride, Cl -> CC(=O)CC(=O)CO + chlorine, ClCl: 1.058 | 1.022 | -17.3